Relaxed molecules: calculated positions (Å); atoms in the order of the SMILES, hydrogens last

# C=C[C@H](N/C=C/C(F)(F)F)C(N)=O

22
C=C[C@H](N/C=C/C(F)(F)F)C(N)=O
C 0.881 -2.031 -0.901
C -0.008 -1.607 -0.005
C -0.860 -0.381 -0.197
N -0.817 0.504 0.933
C 0.211 1.388 1.104
C 1.382 1.381 0.450
C 2.432 2.380 0.743
F 2.766 3.091 -0.351
F 3.574 1.806 1.165
F 2.071 3.263 1.684
C -2.337 -0.744 -0.420
N -2.550 -1.743 -1.302
O -3.229 -0.132 0.133
H 1.466 -2.925 -0.736
H 1.058 -1.482 -1.818
H -0.163 -2.144 0.923
H -0.526 0.136 -1.108
H -1.736 0.803 1.226
H 0.027 2.137 1.861
H 1.645 0.646 -0.295
H -3.496 -2.032 -1.471
H -1.790 -2.314 -1.619

# OCC/C=C\Br

13
OCC/C=C\Br
O -1.795 0.515 0.646
C -0.529 0.770 1.223
C 0.602 0.669 0.204
C 0.744 -0.734 -0.288
C 0.391 -1.215 -1.478
Br -0.332 -0.172 -2.874
H -1.740 -0.315 0.165
H -0.581 1.780 1.623
H -0.338 0.086 2.059
H 0.398 1.348 -0.622
H 1.532 0.980 0.684
H 1.143 -1.462 0.410
H 0.502 -2.252 -1.752